Computed deprotonation enthalpies of C=C(C=O)C(=NO)c1nc[nH]n1 (gas phase, 298.15 K, ±0.5 kcal/mol)

{"ion_formed": "C=C(C=O)C(=NO)c1nc[n-]n1", "atom": "N", "deprotonation_enthalpy_kcal_per_mol": 320.4}
{"ion_formed": "C=C(C=O)C(=N[O-])c1nc[nH]n1", "atom": "O", "deprotonation_enthalpy_kcal_per_mol": 348.0}